# Bonds broken and formed (computed, isolated molecules, 298.15 K, bond dissociation enthalpies in kJ/mol, ±3 kJ/mol)

C#Cc1cc(OC(C)=O)cc(C=C)n1 + chlorine, ClCl -> C#Cc1nc(C=C)cc(OC(C)=O)c1Cl + hydrogen chloride, Cl; broken C-H in C#Cc1cc(OC(C)=O)cc(C=C)n1 480.3, Cl-Cl in chlorine, ClCl 242.0; formed C-Cl in C#Cc1nc(C=C)cc(OC(C)=O)c1Cl 402.7, H-Cl in hydrogen chloride, Cl 431.1; ΔH 722.3 - 833.8 = -111.5 kJ/mol